Bond strengths, computed (isolated molecules, 298.15 K, ±2 kJ/mol)

**FC(Cc1cccs1)Oc1ccccc1**

| bond | radicals formed | bond dissociation enthalpy (kJ/mol) |
| --- | --- | --- |
| C-F | fluorine atom, [F] + [CH](Cc1cccs1)Oc1ccccc1 | 493.4 |
| C-C | F[CH]Oc1ccccc1 + [CH2]c1cccs1 | 332.7 |
| C-C | [CH2]C(F)Oc1ccccc1 + [c]1cccs1 | 462.0 |
| C-O | F[CH]Cc1cccs1 + phenoxy radical, [O]c1ccccc1 | 318.0 |
| C-O | [O]C(F)Cc1cccs1 + phenyl radical, [c]1ccccc1 | 421.2 |
| C-H | F[C](Cc1cccs1)Oc1ccccc1 + hydrogen atom, [H] | 420.4 |
| C-H | FC([CH]c1cccs1)Oc1ccccc1 + hydrogen atom, [H] | 375.1 |
| C-H | FC(Cc1[c]ccs1)Oc1ccccc1 + hydrogen atom, [H] | 482.7 |
| C-H | FC(Cc1c[c]cs1)Oc1ccccc1 + hydrogen atom, [H] | 483.3 |
| C-H | FC(Cc1cc[c]s1)Oc1ccccc1 + hydrogen atom, [H] | 491.8 |
| C-H | FC(Cc1cccs1)Oc1[c]cccc1 + hydrogen atom, [H] | 475.0 |
| C-H | FC(Cc1cccs1)Oc1c[c]ccc1 + hydrogen atom, [H] | 471.4 |
| C-H | FC(Cc1cccs1)Oc1cc[c]cc1 + hydrogen atom, [H] | 475.1 |

**CC(=O)CC(O)C(C)O**

| bond | radicals formed | bond dissociation enthalpy (kJ/mol) |
| --- | --- | --- |
| C-C | methyl radical, [CH3] + CC(O)C(O)C[C]=O | 360.5 |
| C-C | acetyl radical, C[C]=O + [CH2]C(O)C(C)O | 364.2 |
| C-C | [CH2]C(C)=O + CC(O)[CH]O | 355.7 |
| C-O | CC(=O)C[CH]C(C)O + hydroxyl radical, [OH] | 410.7 |
| C-C | CC(=O)C[CH]O + C[CH]O | 355.9 |
| C-C | CC(=O)CC(O)[CH]O + methyl radical, [CH3] | 365.0 |
| C-O | C[CH]C(O)CC(C)=O + hydroxyl radical, [OH] | 411.1 |
| C-H | [CH2]C(=O)CC(O)C(C)O + hydrogen atom, [H] | 403.9 |
| C-H | CC(=O)[CH]C(O)C(C)O + hydrogen atom, [H] | 394.3 |
| C-H | CC(=O)C[C](O)C(C)O + hydrogen atom, [H] | 397.1 |
| O-H | CC(=O)CC([O])C(C)O + hydrogen atom, [H] | 449.4 |
| C-H | C[C](O)C(O)CC(C)=O + hydrogen atom, [H] | 394.1 |
| C-H | [CH2]C(O)C(O)CC(C)=O + hydrogen atom, [H] | 427.1 |
| O-H | CC(=O)CC(O)C(C)[O] + hydrogen atom, [H] | 452.2 |